Computed electron affinities of radicals (gas phase, 298.15 K, from a machine-learned potential, ±2 kJ/mol)

radical              anion                 electron affinity (kJ/mol)
CC(C)c1cnc([NH])nc1  CC(C)c1cnc([NH-])nc1  224
CC(C)c1cnc([S])nc1   CC(C)c1cnc([S-])nc1   261